Conformers (calculated, isolated molecules, atoms numbered as in the SMILES, hydrogens last, ±0.004 eV)

CN(C)CC(=O)NCC(F)(F)F:

conformer,shape,relative energy (eV)
1,C1-N2-C4-C5 -76°; N2-C4-C5-O6 155°; C4-C5-N7-C8 176°; C5-N7-C8-C9 -106°; N7-C8-C9-F10 -60°,0.000
2,C1-N2-C4-C5 159°; N2-C4-C5-O6 159°; C4-C5-N7-C8 -176°; C5-N7-C8-C9 110°; N7-C8-C9-F10 -61°,0.020
3,C1-N2-C4-C5 -61°; N2-C4-C5-O6 -75°; C4-C5-N7-C8 -175°; C5-N7-C8-C9 102°; N7-C8-C9-F10 178°,0.214

CN(C)CC(=O)NCC(N)=O:

conformer,shape,relative energy (eV)
1,C1-N2-C4-C5 -76°; N2-C4-C5-O6 156°; C4-C5-N7-C8 -178°; C5-N7-C8-C9 -81°; N7-C8-C9-N10 62°; hydrogen bond N10-H···O6 2.02 Å,0.000
2,C1-N2-C4-C5 79°; N2-C4-C5-O6 -161°; C4-C5-N7-C8 180°; C5-N7-C8-C9 -82°; N7-C8-C9-N10 66°; hydrogen bond N10-H···O6 2.02 Å,0.008
3,C1-N2-C4-C5 164°; N2-C4-C5-O6 151°; C4-C5-N7-C8 170°; C5-N7-C8-C9 -68°; N7-C8-C9-N10 150°,0.075
4,C1-N2-C4-C5 -76°; N2-C4-C5-O6 157°; C4-C5-N7-C8 178°; C5-N7-C8-C9 -166°; N7-C8-C9-N10 -178°,0.095